## Conformers, computed (gas phase, atoms numbered as in the SMILES, hydrogens last, from a machine-learned potential, ±0.4 kJ/mol)

### CO[C@@H]1[C@@H]([C@@H](O)C(C)C)[C@@]1(O)CCCc1nnsn1

conformer	shape	relative energy (kJ/mol)
1	C1-O2-C3-C4 161°; C3-C4-C5-O6 161°; C4-C5-O6-H26 -128°; C4-C5-C7-C8 -58°; C4-C10-O11-H34 -54°; hydrogen bond O6-H···N16 1.98 Å; hydrogen bond O11-H···O2 2.16 Å	0.00
2	C1-O2-C3-C4 -78°; C3-C4-C5-O6 22°; C4-C5-O6-H26 -177°; C4-C5-C7-C8 52°; C4-C10-O11-H34 -70°; hydrogen bond O11-H···O2 2.06 Å	3.69
3	C1-O2-C3-C4 163°; C3-C4-C5-O6 147°; C4-C5-O6-H26 -40°; C4-C5-C7-C8 -60°; C4-C10-O11-H34 -55°; hydrogen bond O11-H···O2 2.15 Å	7.90
4	C1-O2-C3-C4 -77°; C3-C4-C5-O6 150°; C4-C5-O6-H26 -29°; C4-C5-C7-C8 67°; C4-C10-O11-H34 -71°; hydrogen bond O11-H···O2 2.05 Å	12.25
5	C1-O2-C3-C4 161°; C3-C4-C5-O6 159°; C4-C5-O6-H26 -36°; C4-C5-C7-C8 -56°; C4-C10-O11-H34 -54°; hydrogen bond O11-H···O2 2.19 Å	13.34

### CO[C@@H]1[C@@H]([C@H](O)C(C)C)[C@@]1(O)CCCc1nnsn1

conformer	shape	relative energy (kJ/mol)
1	C1-O2-C3-C4 -77°; C3-C4-C5-O6 -54°; C4-C5-O6-H26 48°; C4-C5-C7-C8 -58°; C4-C10-O11-H34 -69°; hydrogen bond O11-H···O2 2.10 Å	0.00
2	C1-O2-C3-C4 -77°; C3-C4-C5-O6 -86°; C4-C5-O6-H26 53°; C4-C5-C7-C8 -176°; C4-C10-O11-H34 -69°; hydrogen bond O11-H···O2 2.09 Å	1.47
3	C1-O2-C3-C4 162°; C3-C4-C5-O6 16°; C4-C5-O6-H26 100°; C4-C5-C7-C8 -173°; C4-C10-O11-H34 -54°; hydrogen bond O6-H···N19 2.03 Å; hydrogen bond O11-H···O2 2.12 Å	3.46
4	C1-O2-C3-C4 -78°; C3-C4-C5-O6 -83°; C4-C5-O6-H26 -61°; C4-C5-C7-C8 -172°; C4-C10-O11-H34 -71°; hydrogen bond O11-H···O2 2.09 Å	3.49
5	C1-O2-C3-C4 162°; C3-C4-C5-O6 31°; C4-C5-O6-H26 176°; C4-C5-C7-C8 -176°; C4-C10-O11-H34 -56°; hydrogen bond O11-H···O2 2.14 Å	4.04

### CO[C@@H]1[C@@H]([C@H](O)C(C)C)[C@]1(O)CCCc1nnsn1

conformer	shape	relative energy (kJ/mol)
1	C1-O2-C3-C4 157°; C3-C4-C5-O6 29°; C4-C5-O6-H26 53°; C4-C5-C7-C8 -66°; C4-C10-O11-H34 145°; hydrogen bond O6-H···O11 1.97 Å	0.00
2	C1-O2-C3-C4 156°; C3-C4-C5-O6 42°; C4-C5-O6-H26 173°; C4-C5-C7-C8 -180°; C4-C10-O11-H34 16°; hydrogen bond O11-H···O6 1.87 Å	0.06
3	C1-O2-C3-C4 156°; C3-C4-C5-O6 41°; C4-C5-O6-H26 -85°; C4-C5-C7-C8 -176°; C4-C10-O11-H34 14°; hydrogen bond O11-H···O6 1.88 Å	4.45
4	C1-O2-C3-C4 -78°; C3-C4-C5-O6 -84°; C4-C5-O6-H26 171°; C4-C5-C7-C8 59°; C4-C10-O11-H34 -83°	7.08
5	C1-O2-C3-C4 164°; C3-C4-C5-O6 42°; C4-C5-O6-H26 173°; C4-C5-C7-C8 179°; C4-C10-O11-H34 17°; hydrogen bond O11-H···O6 1.85 Å	9.01

### CC(=O)NC[C@@](O)(C#N)C=O

conformer	shape	relative energy (kJ/mol)
1	C1-C2-N4-C5 -176°; C2-N4-C5-C6 83°; N4-C5-C6-O7 59°; C5-C6-O7-H18 -126°; C5-C6-C10-O11 119°; hydrogen bond O7-H···O11 1.98 Å	0.00
2	C1-C2-N4-C5 177°; C2-N4-C5-C6 66°; N4-C5-C6-O7 -83°; C5-C6-O7-H18 38°; C5-C6-C10-O11 -30°; hydrogen bond O7-H···O3 1.77 Å	0.82
3	C1-C2-N4-C5 180°; C2-N4-C5-C6 -85°; N4-C5-C6-O7 -171°; C5-C6-O7-H18 -123°; C5-C6-C10-O11 116°; hydrogen bond O7-H···O11 1.97 Å	5.06
4	C1-C2-N4-C5 172°; C2-N4-C5-C6 -112°; N4-C5-C6-O7 -61°; C5-C6-O7-H18 -124°; C5-C6-C10-O11 117°; hydrogen bond O7-H···O11 2.03 Å	14.05

### COC(=O)c1c[nH]c(C(C)C)n1

conformer	shape	relative energy (kJ/mol)
1	C1-O2-C3-O4 0°; O2-C3-C5-C6 -180°; N7-C8-C9-C10 118°	0.00
2	C1-O2-C3-O4 0°; O2-C3-C5-C6 179°; N7-C8-C9-C10 62°	1.32
3	C1-O2-C3-O4 0°; O2-C3-C5-C6 0°; N7-C8-C9-C10 119°	2.73
4	C1-O2-C3-O4 0°; O2-C3-C5-C6 1°; N7-C8-C9-C10 43°	4.14
5	C1-O2-C3-O4 0°; O2-C3-C5-C6 0°; N7-C8-C9-C10 62°	4.20

### NCN[C@@H](C(=O)O)C(F)F

conformer	shape	relative energy (kJ/mol)
1	H11-N1-C2-N3 -172°; N1-C2-N3-C4 68°; C2-N3-C4-C5 76°; N3-C4-C5-O6 5°; C4-C5-O7-H17 -179°	0.00
2	H11-N1-C2-N3 -79°; N1-C2-N3-C4 -54°; C2-N3-C4-C5 134°; N3-C4-C5-O6 -8°; C4-C5-O7-H17 -180°; hydrogen bond N3-H···O6 2.19 Å	1.23
3	H11-N1-C2-N3 -157°; N1-C2-N3-C4 -92°; C2-N3-C4-C5 -78°; N3-C4-C5-O6 160°; C4-C5-O7-H17 4°; hydrogen bond O7-H···N3 1.96 Å	5.09
4	H11-N1-C2-N3 166°; N1-C2-N3-C4 -49°; C2-N3-C4-C5 82°; N3-C4-C5-O6 -163°; C4-C5-O7-H17 176°	5.24
5	H11-N1-C2-N3 75°; N1-C2-N3-C4 51°; C2-N3-C4-C5 -84°; N3-C4-C5-O6 152°; C4-C5-O7-H17 9°; hydrogen bond O7-H···N3 2.00 Å	8.36